Conformers (computed, isolated molecules, atoms numbered as in the SMILES, hydrogens last, ±0.1 kcal/mol)

CO[C@@H]1C[C@@]1(C[C@@H]1CC[C@H]2CCN[C@@H]2C1)OC(F)(F)F:

conformer	shape	relative energy (kcal/mol)
1	C1-O2-C3-C4 158°; C4-C5-C6-C7 87°; C5-C6-C7-C8 -58°; C4-C5-O16-C17 149°; C5-O16-C17-F18 -48°; C6 on C7 equatorial; C11 on C10 equatorial; N13 on C14 equatorial	0.00
2	C1-O2-C3-C4 157°; C4-C5-C6-C7 63°; C5-C6-C7-C8 -175°; C4-C5-O16-C17 150°; C5-O16-C17-F18 77°; C6 on C7 equatorial; C11 on C10 equatorial; N13 on C14 equatorial	0.78
3	C1-O2-C3-C4 -82°; C4-C5-C6-C7 89°; C5-C6-C7-C8 -62°; C4-C5-O16-C17 148°; C5-O16-C17-F18 70°; C6 on C7 equatorial; C11 on C10 equatorial; N13 on C14 equatorial	0.90
4	C1-O2-C3-C4 -83°; C4-C5-C6-C7 92°; C5-C6-C7-C8 -57°; C4-C5-O16-C17 145°; C5-O16-C17-F18 -179°; C6 on C7 equatorial; C11 on C10 equatorial; N13 on C14 equatorial	0.99
5	C1-O2-C3-C4 156°; C4-C5-C6-C7 62°; C5-C6-C7-C8 -173°; C4-C5-O16-C17 129°; C5-O16-C17-F18 -80°; C6 on C7 equatorial; C11 on C10 equatorial; N13 on C14 equatorial	1.04

CO[C@@H]1C[C@@]1(C[C@@H]1CC[C@H]2CCN[C@H]2C1)OC(F)(F)F:

conformer	shape	relative energy (kcal/mol)
1	C1-O2-C3-C4 -80°; C4-C5-C6-C7 -167°; C5-C6-C7-C8 180°; C4-C5-O16-C17 -74°; C5-O16-C17-F18 63°; C6 on C7 equatorial; C11 on C10 equatorial; N13 on C14 axial	0.00
2	C1-O2-C3-C4 159°; C4-C5-C6-C7 84°; C5-C6-C7-C8 75°; C4-C5-O16-C17 134°; C5-O16-C17-F18 47°; C6 on C7 equatorial; C11 on C10 equatorial; N13 on C14 axial	1.85
3	C1-O2-C3-C4 162°; C4-C5-C6-C7 -165°; C5-C6-C7-C8 -87°; C4-C5-O16-C17 105°; C5-O16-C17-F18 163°; C6 on C7 equatorial; C11 on C10 equatorial; N13 on C14 axial	2.49
4	C1-O2-C3-C4 158°; C4-C5-C6-C7 79°; C5-C6-C7-C8 -150°; C4-C5-O16-C17 -34°; C5-O16-C17-F18 -43°; C6 on C7 equatorial; C11 on C10 equatorial; N13 on C14 axial	2.65

CO[C@@H]1C[C@]1(F)Cl:

conformer	shape	relative energy (kcal/mol)
1	C1-O2-C3-C4 156°	0.00
2	C1-O2-C3-C4 -81°	1.15

13
CO[C@@H]1C[C@]1(F)Cl conformer 1, 0.00 kcal/mol
C 1.1058 -1.1280 1.1981
O 1.0705 0.1094 0.5014
C 0.2057 0.0611 -0.5693
C -0.3539 1.3830 -1.0425
C -1.2409 0.3875 -0.3829
F -2.1259 -0.2685 -1.1722
Cl -1.8892 0.6930 1.1974
H 1.7777 -0.9941 2.0395
H 1.4847 -1.9235 0.5521
H 0.1132 -1.3982 1.5605
H 0.4129 -0.6960 -1.3206
H -0.0770 2.2464 -0.4577
H -0.4838 1.5278 -2.1039

13
CO[C@@H]1C[C@]1(F)Cl conformer 2, 1.15 kcal/mol
C -1.3771 0.2684 1.4079
O -0.0410 -0.1404 1.1754
C 0.4566 0.3891 0.0059
C 0.0994 -0.2770 -1.3242
C 1.4631 -0.3975 -0.7428
F 2.4473 0.3109 -1.3475
Cl 2.0442 -1.9110 -0.1338
H -1.7011 -0.2227 2.3193
H -2.0247 -0.0296 0.5804
H -1.4387 1.3517 1.5356
H 0.6031 1.4650 -0.0101
H -0.5260 -1.1547 -1.2677
H -0.0051 0.3477 -2.1982